Acidities, computed (isolated molecules, 298.15 K, machine-learned potential, ±0.5 kcal/mol)

CN=C(CCCO)NC(C)=O

ion formed: atom, deprotonation enthalpy (kcal/mol)
CN=C(CCCO)[N-]C(C)=O: N, 339.1
[CH2-]C(=O)NC(CCCO)=NC: C, 356.4

CN=C(CCN)OC

CN=C(CC[NH-])OC: N, 391.0

CN=C(CCN)c1ccc(C#N)cc1

CN=C(CC[NH-])c1ccc(C#N)cc1: N, 378.0

CN=C(CCO)B(O)O

CN=C(CCO)B([O-])O: O, 342.0

CN=C(CCO)COc1ccccc1

CN=C(CC[O-])COc1ccccc1: O, 366.1

CN=C(CCO)Cc1ccc([N+](=O)[O-])cc1

CN=C(CC[O-])Cc1ccc([N+](=O)[O-])cc1: O, 358.1

CN=C(CCO)OC

CN=C(CC[O-])OC: O, 370.0

CN=C(CCO)c1ccc(C(F)(F)F)cc1

CN=C(CC[O-])c1ccc(C(F)(F)F)cc1: O, 360.5

CN=C(CCO)c1ccccc1

CN=C(CC[O-])c1ccccc1: O, 366.9